Computed bond dissociation enthalpy by substituent (gas phase, 298.15 K, ±2 kJ/mol)

| substituent | molecule | product | bond dissociation enthalpy (kJ/mol) |
| --- | --- | --- | --- |
| dimethylamino | CC(=O)Nc1ccc(N(C)C)[nH]1 | CC(=O)Nc1[c]cc(N(C)C)[nH]1 + [H] | 499 |
| cyclopropyl | CC(=O)Nc1ccc(C2CC2)[nH]1 | CC(=O)Nc1[c]cc(C2CC2)[nH]1 + [H] | 501 |
| tert-butyl | CC(=O)Nc1ccc(C(C)(C)C)[nH]1 | CC(=O)Nc1[c]cc(C(C)(C)C)[nH]1 + [H] | 501 |
| aminomethyl | CC(=O)Nc1ccc(CN)[nH]1 | CC(=O)Nc1[c]cc(CN)[nH]1 + [H] | 501 |
| isopropyl | CC(=O)Nc1ccc(C(C)C)[nH]1 | CC(=O)Nc1[c]cc(C(C)C)[nH]1 + [H] | 501 |
| mercapto | CC(=O)Nc1ccc(S)[nH]1 | CC(=O)Nc1[c]cc(S)[nH]1 + [H] | 501 |
| methoxy | COc1ccc(NC(C)=O)[nH]1 | COc1c[c]c(NC(C)=O)[nH]1 + [H] | 501 |
| methyl | CC(=O)Nc1ccc(C)[nH]1 | CC(=O)Nc1[c]cc(C)[nH]1 + [H] | 501 |
| hydroxy | CC(=O)Nc1ccc(O)[nH]1 | CC(=O)Nc1[c]cc(O)[nH]1 + [H] | 502 |
| H | CC(=O)Nc1ccc[nH]1 | CC(=O)Nc1[c]cc[nH]1 + [H] | 502 |
| carbamoyl | CC(=O)Nc1ccc(C(N)=O)[nH]1 | CC(=O)Nc1[c]cc(C(N)=O)[nH]1 + [H] | 502 |
| bromo | CC(=O)Nc1ccc(Br)[nH]1 | CC(=O)Nc1[c]cc(Br)[nH]1 + [H] | 502 |
| hydroxymethyl | CC(=O)Nc1ccc(CO)[nH]1 | CC(=O)Nc1[c]cc(CO)[nH]1 + [H] | 502 |
| formyl | CC(=O)Nc1ccc(C=O)[nH]1 | CC(=O)Nc1[c]cc(C=O)[nH]1 + [H] | 502 |
| phenyl | CC(=O)Nc1ccc(-c2ccccc2)[nH]1 | CC(=O)Nc1[c]cc(-c2ccccc2)[nH]1 + [H] | 502 |
| carboxy | CC(=O)Nc1ccc(C(=O)O)[nH]1 | CC(=O)Nc1[c]cc(C(=O)O)[nH]1 + [H] | 503 |
| acetamido | CC(=O)Nc1ccc(NC(C)=O)[nH]1 | CC(=O)Nc1[c]cc(NC(C)=O)[nH]1 + [H] | 503 |
| fluoro | CC(=O)Nc1ccc(F)[nH]1 | CC(=O)Nc1[c]cc(F)[nH]1 + [H] | 503 |
| methylsulfonyl | CC(=O)Nc1ccc(S(C)(=O)=O)[nH]1 | CC(=O)Nc1[c]cc(S(C)(=O)=O)[nH]1 + [H] | 503 |
| cyano | CC(=O)Nc1ccc(C#N)[nH]1 | CC(=O)Nc1[c]cc(C#N)[nH]1 + [H] | 505 |

| substituent | molecule | product | bond dissociation enthalpy (kJ/mol) |
| --- | --- | --- | --- |
| tert-butyl | CC(C)(C)c1ccnc(C=O)c1 | CC(C)(C)c1[c]c(C=O)ncc1 + [H] | 476 |
| dimethylamino | CN(C)c1ccnc(C=O)c1 | CN(C)c1[c]c(C=O)ncc1 + [H] | 476 |
| acetyl | CC(=O)c1ccnc(C=O)c1 | CC(=O)c1[c]c(C=O)ncc1 + [H] | 479 |
| isopropyl | CC(C)c1ccnc(C=O)c1 | CC(C)c1[c]c(C=O)ncc1 + [H] | 479 |
| methylthio | CSc1ccnc(C=O)c1 | CSc1[c]c(C=O)ncc1 + [H] | 479 |
| vinyl | C=Cc1ccnc(C=O)c1 | C=Cc1[c]c(C=O)ncc1 + [H] | 479 |
| hydroxymethyl | O=Cc1cc(CO)ccn1 | O=Cc1[c]c(CO)ccn1 + [H] | 480 |
| aminomethyl | NCc1ccnc(C=O)c1 | NCc1[c]c(C=O)ncc1 + [H] | 481 |
| benzyl | O=Cc1cc(Cc2ccccc2)ccn1 | O=Cc1[c]c(Cc2ccccc2)ccn1 + [H] | 481 |
| H | O=Cc1ccccn1 (2-formylpyridine) | O=Cc1[c]cccn1 + [H] | 482 |
| acetamido | CC(=O)Nc1ccnc(C=O)c1 | CC(=O)Nc1[c]c(C=O)ncc1 + [H] | 483 |
| formyl | O=Cc1ccnc(C=O)c1 | O=Cc1[c]c(C=O)ncc1 + [H] | 484 |
| hydroxy | O=Cc1cc(O)ccn1 | O=Cc1[c]c(O)ccn1 + [H] | 485 |
| methylsulfonyl | CS(=O)(=O)c1ccnc(C=O)c1 | CS(=O)(=O)c1[c]c(C=O)ncc1 + [H] | 486 |
| methoxycarbonyl | COC(=O)c1ccnc(C=O)c1 | COC(=O)c1[c]c(C=O)ncc1 + [H] | 487 |
| carboxy | O=Cc1cc(C(=O)O)ccn1 | O=Cc1[c]c(C(=O)O)ccn1 + [H] | 487 |
| bromo | O=Cc1cc(Br)ccn1 | O=Cc1[c]c(Br)ccn1 + [H] | 487 |
| trifluoromethyl | O=Cc1cc(C(F)(F)F)ccn1 | O=Cc1[c]c(C(F)(F)F)ccn1 + [H] | 488 |
| cyano | N#Cc1ccnc(C=O)c1 | N#Cc1[c]c(C=O)ncc1 + [H] | 490 |
| acetoxy | CC(=O)Oc1ccnc(C=O)c1 | CC(=O)Oc1[c]c(C=O)ncc1 + [H] | 490 |

| substituent | molecule | product | bond dissociation enthalpy (kJ/mol) |
| --- | --- | --- | --- |
| 2-thienyl | Clc1ccc(CCCc2cccs2)cc1 | [CH2]Cc1ccc(Cl)cc1 + [CH2]c1cccs1 | 320 |
| 4-chlorophenyl | Clc1ccc(CCCc2ccc(Cl)cc2)cc1 | [CH2]c1ccc(Cl)cc1 + [CH2]Cc1ccc(Cl)cc1 | 328 |
| cyclopropyl | Clc1ccc(CCCC2CC2)cc1 | [CH2]Cc1ccc(Cl)cc1 + [CH2]C1CC1 | 364 |
| chloromethyl | ClCCCCc1ccc(Cl)cc1 | [CH2]CCl + [CH2]Cc1ccc(Cl)cc1 | 376 |
| chloro | ClCCCc1ccc(Cl)cc1 | [CH2]Cl + [CH2]Cc1ccc(Cl)cc1 | 377 |
| H | CCCc1ccc(Cl)cc1 | [CH3] + [CH2]Cc1ccc(Cl)cc1 | 377 |
| methylsulfinyl | CS(=O)CCCc1ccc(Cl)cc1 | [CH2]S(C)=O + [CH2]Cc1ccc(Cl)cc1 | 382 |
| bromo | Clc1ccc(CCCBr)cc1 | [CH2]Cc1ccc(Cl)cc1 + [CH2]Br | 382 |